**Calculated geometry (gas phase, Å, at the energy minimum)**

38
C13H22O2S
H 1.1930 -2.1692 -0.1309
S -0.6256 4.7665 -1.5323
H -0.0739 -6.4722 0.8705
C 0.0189 -4.3957 0.3327
C 0.4969 0.4567 0.4454
H 0.4218 1.2858 1.1529
H 0.7706 -1.0234 2.0030
O -0.2305 -3.1605 0.9733
H -0.6793 -2.6265 -1.6844
H 0.9907 1.8556 -1.9857
H 0.5588 5.3363 1.0369
C -1.3269 3.7318 -0.2280
C -0.0207 3.2320 -0.7232
H -1.7701 -1.7246 -0.6381
H -2.1973 3.1603 -0.5207
O 2.2845 3.0240 -0.2706
H -0.6334 -4.5193 -0.5374
C -0.7365 -1.7871 -0.9906
H -1.3857 4.1926 0.7476
H 2.1553 4.7341 1.5471
H 1.0560 -4.4226 -0.0234
H 0.4410 -5.4013 2.1824
C -0.3852 0.7122 -0.7750
C 1.1498 4.4494 1.2550
C 0.1587 -2.0269 0.2179
H 0.6712 -0.5963 -2.1032
C -0.2315 -5.4986 1.3326
C -0.0056 1.9719 -1.5576
C 1.2362 3.5307 0.0633
H 1.5428 0.4167 0.1280
H -1.2557 -5.4497 1.6974
H 0.6787 3.9154 2.0820
H -1.0008 -0.3307 -2.5620
C 0.1111 -0.8365 1.1555
C -0.3446 -0.4980 -1.7055
H -1.4180 0.8270 -0.4210
H -0.9066 -0.7605 1.5485
H -0.7081 2.1007 -2.3823
SMILES: CCO[C@@H]1CC[C@@H](C[C@]2(C(C)=O)CS2)CC1

48
C15H26F3NO3
O 0.8993 3.2335 2.9581
H -0.0549 4.3702 0.7640
F -3.8687 -2.7637 -3.2999
C -0.1034 -4.3386 -2.4168
H 2.7525 3.7233 0.3116
C 0.6493 2.7145 1.6539
H -1.4372 2.7994 2.0088
H -0.7427 -0.9805 1.4216
F -3.5310 -3.2682 -1.2294
H -1.2791 2.1859 -0.3569
C 2.3293 4.9515 2.0272
C 0.6998 -1.9732 0.1604
H 1.4414 1.9862 1.4315
C -0.7036 -0.2338 -1.4777
C -3.3604 -2.3159 -2.1643
H 0.1349 -6.4485 -2.0767
H -2.1086 0.9240 0.5397
C -1.3680 -1.5584 -1.1832
C -0.1571 0.3752 -0.1683
H 1.5642 -5.4811 -1.6829
H 2.9489 3.0518 2.8349
O 0.3644 -3.0944 -1.9107
H 1.9477 5.2299 -0.0962
H 0.7753 0.8897 -0.4116
H -2.0873 -1.4379 -0.3717
C -0.3302 -2.6129 -0.7777
H -1.1937 -4.3681 -2.4076
C -1.1360 1.4055 0.3919
C 1.9819 4.4268 0.6381
N 0.7056 3.7142 0.6192
C 0.4769 -5.5073 -1.6461
C 2.1886 3.8200 3.0316
H 1.6469 5.7588 2.3004
H 0.2182 -4.3694 -3.4563
C -0.7066 2.0441 1.7089
H 1.5553 -1.6972 -0.4590
H 0.1675 -5.4847 -0.6012
H -0.8475 -3.4387 -0.2802
H 0.0940 -0.4085 -2.2004
H 0.8819 -0.3668 1.5867
H 3.3468 5.3466 2.0489
F -4.0954 -1.2682 -1.7634
H 1.0519 -2.7129 0.8787
C 0.1597 -0.7290 0.8544
H 2.3122 4.1681 4.0545
H -1.4232 0.4423 -1.9396
H -0.6785 1.3068 2.5117
O -2.0815 -2.0101 -2.3591
SMILES: CCO[C@H]1CC[C@H](CC[C@H]2NCCCO2)C[C@H]1OC(F)(F)F

48
C15H26F3NO3
H -4.8586 -5.2335 -1.4835
H 4.7474 2.8671 -0.7335
O -2.2408 -3.1649 -1.1029
H 2.2988 -1.0926 -0.0594
F 0.1518 4.8136 -1.7178
H 2.0825 -1.4670 1.6412
C -0.3445 -1.5860 0.3824
C 1.1194 1.9942 0.1158
H -2.5143 -4.7374 -2.3367
H -2.5581 -5.1418 -0.6123
C 0.2932 0.7787 -0.2589
C -1.8512 -1.3703 0.3873
H -4.3115 -1.6909 -0.3374
H 2.9826 1.3665 -0.7158
H -0.1021 -2.3834 1.0918
C -4.3857 -4.2603 -1.3392
F -0.9936 3.7380 -0.2372
C 0.4630 -0.3479 0.7586
C 2.5954 1.6723 0.2645
H -2.1704 -0.9470 1.3415
H -2.3462 -3.3986 0.9303
O 3.3070 2.7962 0.7390
C 1.9454 -0.6841 0.8934
H -5.8609 -3.4079 0.0132
H 0.7737 2.4282 1.0560
H -2.1437 -0.6695 -0.3984
C 4.6782 4.6958 0.4068
H 5.2366 5.2752 -0.3271
H -0.0298 -1.9400 -0.6015
H 5.3653 4.3527 1.1779
H 3.3162 3.8615 -1.0369
C -4.7983 -3.6445 -0.0067
H -0.7495 1.0811 -0.3492
H 3.9336 5.3419 0.8676
C 0.2481 4.0566 -0.6359
H 0.6171 0.4281 -1.2439
H -4.6111 -4.3595 0.7990
H 0.1071 0.0132 1.7321
F 0.7760 4.8005 0.3435
O 0.9855 2.9880 -0.9336
C -2.6230 -2.6521 0.1720
H 2.4694 0.9139 2.2475
C 2.7707 0.5408 1.2649
C 4.0064 3.5228 -0.2621
N -4.0402 -2.4326 0.2991
H 3.8317 0.3006 1.3287
C -2.8741 -4.4069 -1.3650
H -4.6946 -3.6089 -2.1592
SMILES: CCO[C@H]1CC[C@H](CC[C@H]2NCCCO2)C[C@@H]1OC(F)(F)F

48
C15H26F3NO3
H -0.6841 2.5066 -2.5668
H 1.6745 -1.2415 1.1058
C 0.2663 0.6618 -0.3291
C 0.7782 0.7176 1.1068
C -1.2667 -0.7555 -1.8193
H 2.1137 1.7173 3.1426
C 1.7771 -0.9364 4.9371
H 0.0081 0.3299 -3.0949
C -0.8502 1.6759 -0.5642
C 1.9538 -0.2185 1.3599
H -2.3077 1.9936 -2.1436
H 2.7960 0.0637 0.7250
H -0.0398 0.4687 1.7876
C -3.3696 -1.6866 -1.3246
O 1.3764 -0.7795 3.5858
H -0.5338 2.6621 -0.2224
O -1.8834 0.3973 -3.8905
H 3.2983 -0.9095 2.8890
F -2.8310 -2.7334 -0.6767
O -2.6029 -0.6006 -1.2702
F -4.5350 -1.4120 -0.7650
C -1.0375 0.4116 -2.7649
H 2.6082 -1.6528 4.9884
N 2.8761 1.0585 3.2474
H -3.4856 -0.5081 -5.7604
C 3.2809 1.0134 4.6523
H -1.2324 -1.7007 -2.3572
H 4.1944 0.4158 4.7109
C -1.2539 1.7392 -2.0432
H 1.1008 0.9208 -0.9918
H -2.3315 0.6353 -6.4548
C 2.4346 -0.2373 2.7968
C -0.2292 -0.7475 -0.6965
H 0.9263 -1.3629 5.4636
H -1.6578 -1.5812 -4.4680
H 3.5328 2.0212 4.9781
H -1.7109 1.3894 0.0432
C 2.2059 0.3921 5.5371
H 1.0734 1.7490 1.3187
H 2.5751 0.2406 6.5533
H -0.4875 -0.4409 -5.1517
H 0.6093 -1.3750 -1.0022
H 1.3411 1.0567 5.5881
F -3.5977 -2.1062 -2.5777
H -2.2087 -1.0887 -6.8374
H -0.6780 -1.2242 0.1772
C -2.4474 -0.3698 -6.0548
C -1.5387 -0.5690 -4.8668
SMILES: CCO[C@H]1CC[C@@H](CC[C@H]2NCCCO2)C[C@H]1OC(F)(F)F

27
C8H17NO
H -3.4586 -1.6537 0.2277
H 1.0842 1.5765 0.9833
H 4.3508 -1.6394 1.2010
C -0.8477 0.5940 0.7052
H -3.2777 -0.2149 -1.6662
O 1.2802 -0.4540 0.7770
H -0.7582 0.4192 -2.6388
H 2.9934 0.4312 1.4902
H -3.2572 1.1514 -0.5723
H 3.0544 -0.0506 -0.2083
H -0.9958 -0.0271 1.5867
H -3.4340 -0.3950 1.2463
C -0.7178 0.8628 -1.6447
H -1.2012 1.8421 -1.7039
C 0.6385 0.7584 0.4077
C 0.7185 1.0110 -1.1176
H 1.3659 0.2514 -1.5554
C -2.9534 0.1058 -0.6745
C 3.2631 -1.6869 1.1745
C -1.4376 0.0278 -0.5851
H 1.1478 1.9832 -1.3555
H 2.9663 -2.4516 0.4594
H -1.2913 1.5771 0.8932
N -3.6982 -0.6738 0.3102
H -1.1262 -1.0182 -0.6801
C 2.6886 -0.3481 0.7808
H 2.9032 -1.9786 2.1590
SMILES: CCO[C@H]1CC[C@H](CN)C1

27
C8H17NO
H -1.5424 1.0683 1.7379
H -0.8686 -0.9215 3.0717
C 1.7980 0.9093 -0.5811
H 2.0473 1.6427 -1.3507
H 0.5584 2.4090 0.4338
H -1.5257 0.8771 -0.4000
H -1.9810 -1.1615 -1.7761
H -1.3008 0.4254 4.1336
H -0.6941 1.9158 -1.5441
H -0.9899 -1.5990 -0.3825
C 0.5351 1.3558 0.1345
H 2.0295 -0.7162 -2.0372
H -0.2905 2.0347 2.5259
C -0.5835 0.0793 3.3907
C -0.9617 -1.3920 -1.4611
C -0.0788 -0.1773 -1.6846
H 2.6413 0.8196 0.1008
C -0.5549 1.0184 2.2094
O 0.4109 0.5439 1.2951
H 0.4252 -2.8095 -1.9470
H -1.1006 -3.3187 -2.1385
N -0.4921 -2.5208 -2.2628
C -0.5659 1.0555 -0.8862
C 1.3755 -0.4126 -1.2217
H 0.3999 0.0258 3.8534
H 1.3969 -1.1955 -0.4602
H -0.0877 0.0438 -2.7529
SMILES: CCO[C@H]1CC[C@@H](CN)C1